**Geometry, calculated (gas phase, Å, at the energy minimum)**

**c1cc([C@@H]2C=C[C@H](C3CC3)C=C2)ccn1, C14H15N**

Rotational constants (GHz): 1.469, 0.312, 0.291

30
c1cc([C@@H]2C=C[C@H](C3CC3)C=C2)ccn1
C -1.94 2.17 -2.71
C 0.26 1.80 -0.27
H -1.34 3.06 -2.86
C -1.26 1.00 -2.05
C 1.44 -0.75 -0.54
H -2.09 -2.42 2.71
H 0.85 1.80 1.74
C 1.50 -0.10 0.81
C 1.58 -1.50 2.93
H -2.98 2.35 -2.50
H 0.85 -0.75 -2.54
H 1.90 -1.73 -0.62
C 0.94 -2.31 3.86
H 1.49 -2.72 4.70
H 0.68 1.77 -2.35
N -0.35 -2.64 3.79
C 0.18 1.13 -1.61
C 0.86 -0.99 1.86
H -0.75 1.04 -4.21
H -0.20 2.78 -0.19
H -1.10 -0.95 0.97
C 0.84 1.26 0.80
H -1.88 0.39 -1.41
C -1.58 0.95 -3.52
H -2.38 0.31 -3.85
C -1.04 -2.14 2.75
C 0.86 -0.21 -1.61
C -0.49 -1.32 1.78
H 2.55 0.02 1.10
H 2.63 -1.27 3.04

**c1cc([C@@H]2C=C[C@@H](C3CC3)C=C2)ccn1, C14H15N**

Rotational constants (GHz): 2.130, 0.263, 0.262

30
c1cc([C@@H]2C=C[C@@H](C3CC3)C=C2)ccn1
C 0.84 -1.20 -0.97
H -1.21 -1.99 -1.22
C 1.50 0.03 -0.45
H 3.15 -1.87 -3.52
H 0.98 -0.70 -3.11
H 0.97 -3.05 -3.95
C 1.26 -2.88 -2.92
C -1.29 1.02 3.80
H -2.74 3.87 3.29
H 2.58 0.05 -0.47
H 0.97 -3.66 -2.23
C 0.84 1.10 -0.00
H 1.18 -2.06 -0.38
C 2.56 -2.18 -2.66
H -2.04 3.41 0.96
C -0.85 0.67 2.53
C 1.26 -1.47 -2.40
H -2.40 -0.08 -0.40
C -0.65 -1.13 -0.87
H 1.39 1.96 0.35
N -1.96 2.15 4.08
C -1.12 1.53 1.47
H -0.98 2.03 -0.58
C -1.32 -0.06 -0.43
C -2.20 2.97 3.06
H -0.32 -0.25 2.37
H 3.14 -2.49 -1.80
H -1.10 0.37 4.64
C -1.81 2.71 1.75
C -0.66 1.20 0.06

**COC(=O)c1cccc(/C=C\CS)c1, C11H12O2S**

Rotational constants (GHz): 0.699, 0.455, 0.283

26
COC(=O)c1cccc(/C=C\CS)c1
S 1.14 3.40 0.87
C -0.27 -1.22 -0.82
H 0.30 -0.23 3.58
O -0.20 -1.65 -3.16
C 0.07 1.61 2.67
C -0.96 -2.39 -0.54
H 1.91 2.32 0.67
C -0.28 -0.62 1.53
H -0.82 1.99 0.74
C 0.09 -0.94 -2.23
H 1.68 1.46 -3.66
C -1.29 -2.69 0.77
H -0.95 3.31 1.90
C -0.30 2.51 1.54
H 0.36 2.10 3.58
C 0.06 0.27 2.65
C 1.14 0.53 -3.72
H -1.21 -2.06 2.82
C -0.95 -1.82 1.80
H -1.21 -3.06 -1.35
H 0.25 0.63 -4.33
O 0.78 0.21 -2.37
H 0.64 0.54 -0.03
H -1.82 -3.61 1.00
C 0.08 -0.34 0.21
H 1.76 -0.26 -4.13

**CCOc1oc(C(=O)O)cc1[C@H](C)CC, C11H16O4**

Rotational constants (GHz): 0.600, 0.456, 0.301

31
CCOc1oc(C(=O)O)cc1[C@H](C)CC
H -2.24 -3.72 -0.26
C -1.04 2.37 1.12
C 0.18 -0.68 -0.30
H 0.57 -3.06 0.77
H -1.58 0.92 2.64
H 4.89 -1.20 -1.62
C -1.43 -3.82 0.46
H -1.80 -3.53 1.44
O -0.71 -1.61 0.04
C 2.11 0.07 -0.92
C -1.66 2.26 -1.32
C -0.76 1.60 2.41
C -0.26 -2.97 0.06
H 0.12 -3.24 -0.93
C 0.01 0.67 -0.38
H -1.13 -4.87 0.50
C -1.23 1.45 -0.10
O 4.18 0.94 -1.59
O 1.42 -1.08 -0.62
H -0.64 2.28 3.25
H -1.95 2.97 1.24
C 3.50 -0.01 -1.31
H -2.02 0.73 0.14
H -0.89 2.99 -1.58
H -0.23 3.06 0.92
H -2.58 2.80 -1.12
H -1.82 1.62 -2.18
C 1.29 1.15 -0.79
O 3.97 -1.28 -1.34
H 1.59 2.17 -0.97
H 0.15 1.01 2.32

**FC(F)(F)[C@H]1NCCCCO1, C6H10F3NO**

Rotational constants (GHz): 2.095, 0.789, 0.685

21
FC(F)(F)[C@H]1NCCCCO1
H 0.57 2.18 -1.21
H 1.86 0.21 -0.53
O -0.61 -1.20 0.27
H -0.25 2.71 0.98
H 0.91 -0.85 1.64
H -0.41 0.99 2.79
C 0.16 1.35 -0.63
H -1.64 0.80 1.55
F 0.47 -1.68 -3.02
H 1.16 -1.84 -0.58
H 1.22 1.79 1.18
F -0.93 -2.78 -1.83
H -0.66 -1.35 2.28
C -0.57 0.73 1.74
N 0.95 0.17 -0.95
C -0.38 -1.58 -2.00
C 0.35 -1.11 -0.74
F -1.35 -0.74 -2.37
C 0.18 1.72 0.85
H -0.86 1.19 -0.97
C -0.17 -0.72 1.54